Geometry, computed (isolated molecules, Å, at the energy minimum)

26
C10H14O2
C -0.801 -1.287 0.172
C -0.005 1.505 0.705
C -1.006 3.802 0.705
O 1.492 -2.582 -1.085
H -3.721 2.977 3.073
C 1.178 -1.239 -1.356
H -2.033 -2.398 1.471
C 2.077 -3.209 -2.202
H 0.755 1.389 1.491
H -0.975 4.825 0.358
C -0.084 2.930 0.277
H 1.190 -0.773 0.732
C -2.940 3.210 2.392
H 0.494 -1.163 -2.211
H 3.010 -2.716 -2.490
H 2.080 -0.663 -1.590
O 0.369 0.737 -0.425
H -0.325 -2.036 2.078
H 0.677 3.262 -0.417
C -1.071 -1.937 1.300
H -0.960 1.170 1.117
H 1.398 -3.200 -3.059
H -1.552 -1.192 -0.606
C 0.518 -0.644 -0.126
C -2.050 3.469 1.619
H 2.287 -4.237 -1.922

Structure: C#C/C=C\CO[C@@H](C=C)COC

20
C4H12N4
C -1.356 0.173 0.367
N -0.916 -0.457 2.566
H -2.352 -0.242 0.495
H 1.571 -0.629 1.718
N 0.917 0.458 -2.566
H 1.382 -1.239 -0.648
C 1.355 -0.175 -0.367
H 2.353 0.238 -0.497
H -1.384 1.237 0.648
C 0.908 -0.051 1.074
N -0.446 -0.567 1.226
H -1.570 0.631 -1.717
C -0.907 0.052 -1.074
H -0.957 -1.005 -1.385
H -0.467 -1.187 3.104
H 0.958 1.006 1.384
N 0.447 0.567 -1.226
H 0.469 1.190 -3.102
H 0.615 -0.433 -2.964
H -0.617 0.435 2.964

Structure: NN1CCN(N)CC1

26
C9H12N4O
H 1.971 -0.832 0.665
C 1.928 -2.862 -0.137
H 2.899 -3.077 -0.577
C -0.441 -2.716 -0.398
N -0.042 0.892 0.093
H 1.978 -0.916 -1.107
H -0.840 -3.101 0.543
H 0.537 5.163 0.535
H 1.943 -3.191 0.903
C 1.582 -1.376 -0.197
O -1.915 -0.433 0.026
C 0.763 -3.521 -0.873
H 0.665 -4.582 -0.655
N 0.123 -1.383 -0.206
H 0.955 0.932 -0.028
C -1.979 2.382 0.507
N -2.429 3.612 0.720
H -1.257 -2.678 -1.115
N 0.286 3.130 0.316
C -0.607 2.143 0.307
H -1.902 5.604 0.904
C -1.533 4.604 0.730
H 0.887 -3.402 -1.949
C -0.186 4.359 0.528
H -2.685 1.569 0.490
C -0.701 -0.321 -0.024

Structure: O=C(Nc1cnccn1)N1CCCC1